Distorted molecules, computed positions (Å) and forces (eV/Å, ±0.009). Atoms in the order of the SMILES, hydrogens last

## N#Cc1ccc(C(=O)/C=C\[C@H](O)S)cc1

Energy above the relaxed shape: 1.93 eV

atom x y z Fx Fy Fz
N1 1.51 4.39 -4.05 -0.24 -1.48 1.28
C2 1.28 3.55 -3.27 0.38 2.35 -2.12
C3 0.89 2.62 -2.30 -0.39 -0.92 4.11
C4 0.86 1.24 -2.56 0.28 1.21 -3.27
C5 0.48 0.28 -1.66 0.74 0.64 -0.34
C6 0.25 0.73 -0.40 -1.28 -3.17 2.02
C7 -0.18 -0.39 0.63 -1.38 6.50 1.91
O8 -0.80 0.09 1.64 1.24 -1.87 -2.09
C9 0.21 -1.72 0.44 -2.06 -1.51 2.31
C10 -0.35 -2.71 1.20 2.27 -2.66 -1.99
C11 -1.40 -2.94 2.21 1.22 9.53 0.06
O12 -2.49 -1.97 2.10 1.33 0.47 0.15
S13 -0.61 -2.86 3.81 1.02 0.46 1.01
C14 0.25 2.07 -0.04 0.13 0.68 2.06
C15 0.61 3.06 -0.88 0.40 -2.30 -4.58
H16 1.09 0.99 -3.62 -0.17 -0.03 1.01
H17 0.45 -0.76 -1.94 -0.08 -0.11 -0.02
H18 0.98 -1.86 -0.24 1.14 -0.83 -0.99
H19 0.12 -3.72 0.95 -0.48 1.24 0.35
H20 -1.83 -3.78 2.07 -2.67 -6.05 -0.62
H21 -2.08 -1.03 2.13 -0.49 -2.06 -0.05
H22 0.08 -1.64 3.70 -0.90 -1.21 -0.30
H23 0.05 2.36 1.01 -0.08 -0.55 -0.49
H24 0.65 4.07 -0.66 0.05 1.65 0.59

## O/N=C(/Cl)CB(O)O

Energy above the relaxed shape: 3.62 eV

atom x y z Fx Fy Fz
O1 -1.25 -0.83 1.57 1.11 6.34 -4.61
N2 -0.12 -1.46 1.47 6.70 -2.50 -2.34
C3 0.89 -0.87 0.69 -4.98 -2.44 4.81
Cl4 2.30 -1.74 0.46 0.35 -0.49 -0.02
C5 0.74 0.48 0.34 3.55 3.74 -5.45
B6 -0.12 0.61 -1.09 6.85 3.94 -1.18
O7 0.51 1.35 -2.27 -4.83 -1.42 0.28
O8 -1.34 0.35 -1.24 -6.30 -4.56 3.91
H9 -1.78 -1.25 2.12 -3.30 -3.41 3.94
H10 0.35 1.18 1.04 -0.71 0.12 1.02
H11 1.87 1.00 0.02 -3.12 -1.63 0.96
H12 -0.37 1.45 -2.93 3.73 -0.38 2.51
H13 -1.64 -0.27 -0.30 0.95 2.68 -3.82

## C=CO[C@H](/C=C/[SiH3])c1ccc(OC)cc1

Energy above the relaxed shape: 0.32 eV

atom x y z Fx Fy Fz
C1 -1.77 2.81 -0.73 -0.26 0.70 0.97
C2 -1.69 2.64 0.59 -0.13 1.63 0.78
O3 -1.49 1.52 1.32 -0.29 -0.34 -0.33
C4 -1.46 0.30 0.56 0.29 0.56 -0.10
C5 -1.59 -0.84 1.51 -0.13 -0.31 0.08
C6 -1.72 -0.70 2.84 0.06 -1.40 -0.14
Si7 -1.81 -2.22 3.94 -1.39 -0.06 -1.10
C8 -0.16 0.20 -0.20 1.19 -0.40 -0.52
C9 -0.11 -0.38 -1.49 -1.14 0.75 1.69
C10 1.06 -0.55 -2.17 2.23 0.46 -0.25
C11 2.28 -0.12 -1.56 -0.95 -0.68 -0.15
O12 3.52 -0.27 -2.11 -0.62 -0.06 -0.92
C13 3.55 -0.81 -3.45 0.41 -0.01 1.38
C14 2.23 0.40 -0.27 1.69 0.13 -0.49
C15 1.07 0.57 0.40 -2.13 -0.12 0.47
H16 -1.95 3.82 -1.07 0.01 -0.06 -0.02
H17 -1.72 2.03 -1.43 0.19 -0.84 -0.82
H18 -1.79 3.52 1.28 0.21 -1.12 -0.76
H19 -2.29 0.30 -0.16 -0.03 -0.03 0.12
H20 -1.56 -1.82 1.02 0.00 0.35 0.31
H21 -1.75 0.27 3.25 0.00 0.76 0.24
H22 -1.80 -3.44 3.07 0.14 0.36 0.26
H23 -0.76 -2.25 4.90 0.99 -0.06 0.76
H24 -3.09 -2.25 4.71 0.22 0.07 -0.13
H25 -1.06 -0.65 -1.92 -0.03 -0.15 -0.27
H26 1.06 -0.94 -3.18 -0.08 -0.04 0.15
H27 3.01 -0.20 -4.15 -0.36 0.37 -0.21
H28 4.59 -0.82 -3.71 0.23 -0.08 -0.16
H29 3.15 -1.82 -3.44 -0.06 -0.11 -0.13
H30 3.16 0.69 0.22 -0.12 -0.13 -0.30
H31 1.09 0.98 1.42 -0.13 -0.13 -0.41

## CC[C@H]1O[C@H]1OC(C)=O

Energy above the relaxed shape: 1.54 eV

atom x y z Fx Fy Fz
C1 -0.05 -1.77 -2.54 2.69 -2.29 0.91
C2 0.17 -0.51 -1.77 -1.10 2.43 0.65
C3 -1.17 -0.21 -0.96 2.59 1.42 -0.55
O4 -1.40 -0.97 0.18 -0.22 0.65 1.08
C5 -1.18 0.47 0.34 4.27 -3.21 -1.04
O6 0.08 0.85 0.89 0.97 0.24 -0.57
C7 0.20 1.06 2.27 -5.06 -2.55 -1.96
C8 1.50 1.35 2.75 3.67 -0.36 -7.00
O9 -0.82 0.85 2.89 0.84 0.73 0.98
H10 -0.22 -2.63 -1.77 0.24 1.27 -1.62
H11 0.89 -2.00 -3.16 -1.14 0.00 1.07
H12 -0.81 -1.74 -3.26 -1.31 0.17 -0.54
H13 1.03 -0.55 -1.04 -0.97 -0.06 -0.87
H14 0.32 0.38 -2.49 -0.15 -1.34 1.21
H15 -2.02 0.04 -1.56 -0.65 -0.37 -0.59
H16 -1.93 0.98 0.73 -3.22 1.94 1.44
H17 2.27 0.60 2.36 -1.36 0.63 0.90
H18 1.87 2.23 2.19 -0.30 -0.02 0.45
H19 1.53 1.50 3.70 0.23 0.73 6.03

## CC/C=C(/C1CC1)[Si](C)(C)C

Energy above the relaxed shape: 5.51 eV

atom x y z Fx Fy Fz
C1 0.18 -0.34 3.41 -2.51 1.77 -1.84
C2 0.50 -0.97 2.12 4.27 -3.38 -2.64
C3 1.30 -0.05 1.00 -7.77 -3.77 1.50
C4 0.57 0.38 -0.04 1.23 0.17 -0.55
C5 1.37 1.33 -0.91 -13.89 1.63 -0.58
C6 2.01 0.80 -2.14 -0.62 -0.97 -2.63
C7 2.65 1.36 -0.99 11.50 -0.39 2.20
Si8 -1.23 -0.20 -0.57 2.33 -0.42 -1.09
C9 -1.20 -2.06 -1.16 4.84 0.89 -0.27
C10 -2.56 -0.06 0.69 6.25 7.52 1.13
C11 -1.60 0.92 -2.01 -1.25 -3.22 -3.66
H12 0.94 0.22 3.84 2.06 1.12 0.51
H13 -0.11 -1.01 4.15 -0.94 -1.20 1.05
H14 -0.61 0.42 3.17 0.26 -0.63 0.78
H15 1.33 -1.87 2.36 -1.91 2.00 -0.57
H16 -0.29 -1.56 1.59 0.35 0.84 0.85
H17 2.01 0.35 1.54 4.68 2.39 1.53
H18 0.60 2.27 -1.20 2.60 -2.02 1.05
H19 1.95 1.38 -3.09 0.08 -0.62 1.04
H20 2.04 -0.27 -2.21 -0.06 -0.10 -0.28
H21 3.14 2.27 -1.15 0.83 1.47 -0.08
H22 3.33 0.69 -0.32 -1.43 1.10 -1.23
H23 -0.79 -2.67 -0.30 -1.04 0.38 -1.09
H24 -0.40 -2.26 -2.06 -1.68 0.79 2.15
H25 -2.09 -2.33 -1.59 -2.18 -1.00 -0.35
H26 -3.38 -0.23 0.26 -6.81 -1.50 -2.87
H27 -2.31 -0.55 1.51 0.43 -2.24 3.40
H28 -2.52 1.20 1.05 -0.31 -3.62 -1.06
H29 -1.74 1.92 -1.85 -0.06 2.24 0.66
H30 -2.68 0.56 -2.39 2.22 0.67 0.62
H31 -0.89 0.80 -2.97 -1.48 0.10 2.31

## CC(=O)OCSCc1ccco1

Energy above the relaxed shape: 9.49 eV

atom x y z Fx Fy Fz
C1 -1.12 0.92 -2.30 0.15 -5.48 10.48
C2 0.10 0.17 -1.69 5.43 0.21 -4.63
O3 1.27 0.60 -1.81 -2.29 1.09 1.55
O4 0.08 -1.18 -1.70 -3.24 -0.28 -0.31
C5 1.15 -1.93 -1.31 -2.01 -1.60 3.26
S6 1.00 -2.31 0.51 -1.64 -7.84 -3.36
C7 1.59 -1.02 1.24 -0.40 5.56 -5.38
C8 0.48 -0.19 1.46 -7.77 11.26 -0.95
C9 0.08 1.31 0.87 -5.36 -7.88 8.72
C10 -1.28 1.68 1.77 6.18 -7.65 -2.13
C11 -1.58 0.38 2.36 -6.28 10.53 1.20
O12 -0.68 -0.39 2.42 8.94 -7.95 -1.48
H13 -1.65 0.90 -1.18 0.01 0.44 -3.13
H14 -0.83 1.81 -2.45 1.92 6.63 -1.81
H15 -1.51 0.30 -2.94 -2.43 -2.55 -3.43
H16 1.11 -2.94 -1.66 -0.20 0.08 -0.85
H17 2.08 -1.53 -1.29 2.66 1.64 -1.08
H18 1.88 -0.98 2.11 4.63 -1.69 8.83
H19 2.24 -0.37 0.63 0.09 -0.47 0.23
H20 0.67 1.82 0.31 3.25 3.07 -3.22
H21 -1.80 2.46 1.52 -2.96 3.69 -0.82
H22 -2.39 0.40 3.20 1.30 -0.81 -1.70